Calculated enthalpies of homolysis (gas phase, 298.15 K, machine-learned potential, ±0.4 kcal/mol)

C=C(C)[N+](=O)[O-]:

| bond | radicals formed | enthalpy of homolysis (kcal/mol) |
| --- | --- | --- |
| C-H | [CH]=C(C)[N+](=O)[O-] + hydrogen atom ([H]) | 113.6 |
| C-C | C=[C][N+](=O)[O-] + methyl radical ([CH3]) | 109.4 |
| C-H | [CH2]C(=C)[N+](=O)[O-] + hydrogen atom ([H]) | 89.8 |
| C-N | C=[C]C + O=[N+][O-] | 70.0 |

C=CC=C(C)CF:

| bond | radicals formed | enthalpy of homolysis (kcal/mol) |
| --- | --- | --- |
| C-C | vinyl radical ([CH]=C) + [CH]=C(C)CF | 116.3 |
| C-H | [CH]=CC=C(C)CF + hydrogen atom ([H]) | 111.8 |
| C-H | C=C[C]=C(C)CF + hydrogen atom ([H]) | 102.2 |
| C-C | C=CC=[C]CF + methyl radical ([CH3]) | 101.7 |
| C-C | C=CC=[C]C + [CH2]F | 100.0 |
| C-H | C=[C]C=C(C)CF + hydrogen atom ([H]) | 99.8 |
| C-F | [CH2]C(C)=CC=C + fluorine atom ([F]) | 92.3 |
| C-H | [CH2]C(=CC=C)CF + hydrogen atom ([H]) | 83.3 |
| C-H | C=CC=C(C)[CH]F + hydrogen atom ([H]) | 79.8 |

C=CC=C(C)F:

| bond | radicals formed | enthalpy of homolysis (kcal/mol) |
| --- | --- | --- |
| C-F | C=CC=[C]C + fluorine atom ([F]) | 125.0 |
| C-C | vinyl radical ([CH]=C) + [CH]=C(C)F | 119.3 |
| C-H | [CH]=CC=C(C)F + hydrogen atom ([H]) | 112.6 |
| C-C | C=CC=[C]F + methyl radical ([CH3]) | 107.8 |
| C-H | C=C[C]=C(C)F + hydrogen atom ([H]) | 106.3 |
| C-H | C=[C]C=C(C)F + hydrogen atom ([H]) | 102.6 |
| C-H | [CH2]C(F)=CC=C + hydrogen atom ([H]) | 83.5 |

C=CCC=C(C)CO:

| bond | radicals formed | enthalpy of homolysis (kcal/mol) |
| --- | --- | --- |
| C-H | [CH]=CCC=C(C)CO + hydrogen atom ([H]) | 111.2 |
| C-H | C=CC[C]=C(C)CO + hydrogen atom ([H]) | 108.6 |
| C-H | C=[C]CC=C(C)CO + hydrogen atom ([H]) | 107.6 |
| O-H | C=CCC=C(C)C[O] + hydrogen atom ([H]) | 105.1 |
| C-C | C=CCC=[C]CO + methyl radical ([CH3]) | 100.2 |
| C-C | C=CCC=[C]C + [CH2]O | 94.9 |
| C-H | [CH2]C(=CCC=C)CO + hydrogen atom ([H]) | 88.4 |
| C-C | allyl radical ([CH2]C=C) + [CH]=C(C)CO | 85.9 |
| C-C | vinyl radical ([CH]=C) + [CH2]C=C(C)CO | 84.6 |
| C-H | C=CCC=C(C)[CH]O + hydrogen atom ([H]) | 81.5 |
| C-O | [CH2]C(C)=CCC=C + hydroxyl radical ([OH]) | 80.3 |
| C-H | C=C[CH]C=C(C)CO + hydrogen atom ([H]) | 77.6 |

CC#CC=C(C)N:

| bond | radicals formed | enthalpy of homolysis (kcal/mol) |
| --- | --- | --- |
| C-C | [C]#CC + [CH]=C(C)N | 143.5 |
| C-C | methyl radical ([CH3]) + [C]#CC=C(C)N | 109.7 |
| C-N | C[C]=CC#CC + amino radical ([NH2]) | 105.7 |
| C-H | CC#C[C]=C(C)N + hydrogen atom ([H]) | 105.7 |
| C-C | CC#CC=[C]N + methyl radical ([CH3]) | 103.0 |
| C-H | [CH2]C(N)=CC#CC + hydrogen atom ([H]) | 86.5 |
| C-H | [CH2]C#CC=C(C)N + hydrogen atom ([H]) | 86.1 |
| N-H | CC#CC=C(C)[NH] + hydrogen atom ([H]) | 85.5 |

CC(=CB(O)O)CCO:

| bond | radicals formed | enthalpy of homolysis (kcal/mol) |
| --- | --- | --- |
| B-O | CC(=C[B]O)CCO + hydroxyl radical ([OH]) | 148.2 |
| C-B | [CH]=C(C)CCO + O[B]O | 118.1 |
| O-H | CC(=CB([O])O)CCO + hydrogen atom ([H]) | 114.6 |
| O-H | CC(=CB(O)O)CC[O] + hydrogen atom ([H]) | 105.8 |
| C-H | CC(=[C]B(O)O)CCO + hydrogen atom ([H]) | 104.9 |
| C-C | methyl radical ([CH3]) + OCC[C]=CB(O)O | 100.3 |
| C-C | C[C]=CB(O)O + [CH2]CO | 98.5 |
| C-O | [CH2]CC(C)=CB(O)O + hydroxyl radical ([OH]) | 97.6 |
| C-H | CC(=CB(O)O)C[CH]O + hydrogen atom ([H]) | 95.0 |
| C-H | CC([CH]CO)=CB(O)O + hydrogen atom ([H]) | 90.1 |
| C-H | [CH2]C(=CB(O)O)CCO + hydrogen atom ([H]) | 86.4 |
| C-C | [CH2]C(C)=CB(O)O + [CH2]O | 75.4 |